Computed vibrations (isolated molecules, harmonic)

**CS[C@@H]1S[C@@H](N(C)C)CC[C@H]1NC(=O)[C@@H]1CC[C@H]2CCC[C@@H]2C1, C18H32N2OS2**

Frequencies (harmonic, cm-1): 13, 22, 40, 53, 56, 65, 75, 81, 89, 120, 142, 145, 161, 180, 191, 216, 237, 242, 255, 257, 265, 302, 316, 329, 335, 353, 399, 400, 405, 420, 433, 447, 471, 477, 490, 497, 530, 580, 617, 625, 702, 721, 736, 749, 766, 795, 798, 825, 840, 855, 874, 885, 914, 925, 926, 934, 962, 972, 983, 983, 995, 1011, 1024, 1030, 1044, 1066, 1072, 1083, 1092, 1100, 1111, 1123, 1130, 1133, 1142, 1150, 1168, 1172, 1191, 1192, 1198, 1218, 1222, 1243, 1248, 1262, 1270, 1278, 1288, 1296, 1298, 1302, 1311, 1315, 1326, 1328, 1334, 1336, 1349, 1356, 1356, 1358, 1371, 1374, 1388, 1396, 1404, 1408, 1409, 1439, 1470, 1472, 1488, 1490, 1492, 1493, 1494, 1495, 1498, 1501, 1506, 1506, 1515, 1521, 1526, 1537, 1724, 2928, 2942, 2949, 2968, 2981, 3005, 3008, 3017, 3031, 3033, 3037, 3037, 3042, 3047, 3052, 3056, 3062, 3064, 3070, 3087, 3089, 3092, 3093, 3096, 3097, 3114, 3115, 3138, 3141, 3144, 3151, 3618
Zero-point energy: 1281.3 kJ/mol
Entropy at 298.15 K (vibrations below 60 cm^-1 counted as 60): 694.7 J/(mol K)
Rotational constants (GHz): 0.423, 0.094, 0.086

**O=C(O)[C@@H]1CCC[C@H](c2ccccc2)O1, C12H14O3**

Frequencies (harmonic, cm-1): 11, 45, 67, 108, 123, 187, 226, 274, 282, 329, 369, 408, 418, 471, 476, 535, 570, 621, 627, 650, 691, 709, 733, 769, 827, 858, 860, 887, 906, 930, 948, 982, 990, 1007, 1009, 1020, 1052, 1066, 1092, 1112, 1134, 1145, 1174, 1185, 1203, 1219, 1240, 1245, 1293, 1313, 1323, 1335, 1348, 1357, 1378, 1391, 1398, 1414, 1422, 1481, 1488, 1490, 1503, 1537, 1635, 1656, 1846, 2968, 2999, 3028, 3041, 3047, 3092, 3098, 3118, 3175, 3185, 3194, 3204, 3211, 3687
Zero-point energy: 636.7 kJ/mol
Entropy at 298.15 K (vibrations below 60 cm^-1 counted as 60): 470.2 J/(mol K)
Rotational constants (GHz): 1.164, 0.352, 0.292

**CC(=O)Nc1cscc1C(C)=O, C8H9NO2S**

Frequencies (harmonic, cm-1): 38, 55, 85, 103, 135, 136, 160, 218, 292, 298, 336, 408, 474, 481, 553, 572, 596, 633, 666, 687, 740, 756, 816, 823, 892, 912, 963, 971, 1022, 1050, 1060, 1076, 1174, 1215, 1266, 1286, 1387, 1405, 1430, 1467, 1478, 1481, 1487, 1497, 1575, 1595, 1712, 1750, 3050, 3056, 3124, 3133, 3165, 3167, 3255, 3294, 3537
Zero-point energy: 418.7 kJ/mol
Entropy at 298.15 K (vibrations below 60 cm^-1 counted as 60): 461.4 J/(mol K)
Rotational constants (GHz): 1.066, 0.668, 0.413

**C=C(C)COCOCCl, C6H11ClO2**

Frequencies (harmonic, cm-1): 26, 36, 52, 114, 155, 191, 211, 271, 352, 394, 444, 468, 523, 633, 708, 718, 858, 927, 946, 976, 992, 1012, 1018, 1061, 1087, 1103, 1170, 1202, 1262, 1293, 1327, 1335, 1361, 1406, 1420, 1438, 1460, 1485, 1502, 1506, 1518, 1522, 1713, 3009, 3032, 3056, 3057, 3096, 3099, 3126, 3133, 3146, 3187, 3236
Zero-point energy: 438.9 kJ/mol
Entropy at 298.15 K (vibrations below 60 cm^-1 counted as 60): 430.1 J/(mol K)
Rotational constants (GHz): 3.258, 0.556, 0.513

**OCC(CO)c1ccco1, C7H10O3**

Frequencies (harmonic, cm-1): 43, 90, 142, 162, 206, 284, 300, 311, 373, 484, 578, 609, 617, 685, 752, 815, 848, 872, 892, 900, 933, 951, 985, 1026, 1047, 1099, 1104, 1132, 1163, 1207, 1214, 1237, 1263, 1315, 1358, 1393, 1398, 1417, 1436, 1467, 1510, 1522, 1550, 1634, 3001, 3033, 3045, 3096, 3106, 3261, 3277, 3291, 3760, 3792
Zero-point energy: 436.6 kJ/mol
Entropy at 298.15 K (vibrations below 60 cm^-1 counted as 60): 399.8 J/(mol K)
Rotational constants (GHz): 2.275, 0.992, 0.880

**CCc1ccc(CO)nn1, C7H10N2O**

Frequencies (harmonic, cm-1): 28, 60, 93, 193, 204, 239, 332, 365, 408, 426, 459, 547, 596, 655, 751, 774, 796, 844, 849, 989, 999, 1040, 1056, 1086, 1091, 1104, 1125, 1186, 1253, 1264, 1268, 1283, 1313, 1366, 1396, 1413, 1472, 1490, 1492, 1506, 1515, 1519, 1600, 1642, 3008, 3034, 3040, 3054, 3106, 3124, 3131, 3184, 3200, 3686
Zero-point energy: 434.6 kJ/mol
Entropy at 298.15 K (vibrations below 60 cm^-1 counted as 60): 406.6 J/(mol K)
Rotational constants (GHz): 3.748, 0.724, 0.645